**Calculated enthalpies of isomers (gas phase, 298.15 K)**

**C7H14NO2P (±0.2 kcal/mol)**

isomer	relative enthalpy (kcal/mol)
COC[C@@H]1C(=O)N[C@@H]1P(C)C	0.3
COC[C@@H]1C(=O)N[C@H]1P(C)C	0.0

**C7H14N2O (±0.2 kcal/mol)**

isomer	relative enthalpy (kcal/mol)
C=C[C@@H](O)N/C=C/N(C)C	1.8
C=C[C@@H](O)N/C=C\N(C)C	0.0

**C16H19NOS (±0.3 kcal/mol)**

isomer	relative enthalpy (kcal/mol)
C=C[C@@H]1C[C@@H]2SC[C@@]2(NC(=O)c2ccccc2)[C@@H]1C	21.6
C=C[C@@H]1C[C@@H]2SC[C@@]2(NC(=O)c2ccccc2)[C@H]1C	19.3
C=C[C@@H]1C[C@H]2SC[C@@]2(NC(=O)c2ccccc2)[C@@H]1C	0.3
C=C[C@@H]1C[C@@H]2SC[C@]2(NC(=O)c2ccccc2)[C@H]1C	0.0

**C7H7N7O4S (±0.8 kcal/mol)**

isomer	relative enthalpy (kcal/mol)
NS(=O)(=O)c1cc(NC(=O)Nc2cnnnc2)no1	56.0
CNc1nc(S(=O)(=O)c2nn[nH]n2)cnc1C(=O)O	23.8
CC(=O)N[C@@H](Oc1nn[nH]n1)c1nc(C(=O)O)ns1	0.0

**C6H10O2S (±0.19 kcal/mol)**

isomer	relative enthalpy (kcal/mol)
CC[C@@H]1C[C@H](S)C(=O)O1	0.3
CC[C@@H]1C[C@@H](S)C(=O)O1	0.0

**C18H28N4O2 (±0.3 kcal/mol)**

isomer	relative enthalpy (kcal/mol)
CN[C@@H]1CC[C@H]2[C@H]1C[C@@H]1[C@H]2[C@H](NC)CC[C@H]1C(=O)Nc1ncco1	13.1
CN[C@@H]1CC[C@H]2[C@H]1C[C@H]1[C@@H]2[C@H](NC)CC[C@@H]1C(=O)Nc1ncco1	10.8
CN[C@@H]1CC[C@@H]2[C@H]1C[C@H]1[C@H]2[C@H](NC)CC[C@@H]1C(=O)Nc1ncco1	2.6
CN[C@@H]1CC[C@H]2[C@@H]1C[C@H]1[C@@H]2[C@H](NC)CC[C@@H]1C(=O)Nc1ncco1	0.0